**Isomers, computed (gas phase, 298.15 K)**

C11H12N4O5 (±0.9 kcal/mol)

isomer	ΔH relative to the lowest isomer listed (kcal/mol)
CC(=O)N[C@@H](C)Oc1nc(C(=O)CO)c2conc2n1	0.0
O=C(C[C@@H](CCO)C(=O)c1cnoc1)Nc1nnco1	19.8
CC(=O)Nc1ccc(NO)c(OCc2nc(O)no2)c1	28.6
C=C[C@@H]1O[C@]1(C=O)/N=C/c1nc(C(=O)NCOC)no1	59.8

C3H7ClO2S (±0.17 kcal/mol)

isomer	ΔH relative to the lowest isomer listed (kcal/mol)
C[S@@](=O)[C@H](Cl)CO	1.3
C[S@@](=O)[C@@H](Cl)CO	0.0

C8H10O2SSi (±0.5 kcal/mol)

isomer	ΔH relative to the lowest isomer listed (kcal/mol)
O=C(/C=C(\O)[SiH3])Cc1cccs1	0.0
O=C([SiH3])CCC(=O)c1cccs1	1.0
O=C([SiH3])/C=C/[C@@H](O)c1cccs1	19.6